# Bond dissociation enthalpies (calculated, gas phase, 298.15 K, some bonds left out, machine-learned potential, ±0.5 kcal/mol)

## C=C(C)C(Cl)CCC(F)F

bond: radicals formed; bond dissociation enthalpy (kcal/mol)
C-F: C=C(C)C(Cl)CC[CH]F + [F] (fluorine atom); 121.2
C-H: [CH]=C(C)C(Cl)CCC(F)F + [H] (hydrogen atom); 112.4
C-H: C=C(C)C(Cl)C[CH]C(F)F + [H] (hydrogen atom); 101.4
C-H: C=C(C)C(Cl)CC[C](F)F + [H] (hydrogen atom); 101.1
C-C: C=[C]C(Cl)CCC(F)F + [CH3] (methyl radical); 100.2
C-H: C=C(C)C(Cl)[CH]CC(F)F + [H] (hydrogen atom); 99.1
C-C: C=[C]C + FC(F)CC[CH]Cl; 96.3
C-C: [CH2]CC(Cl)C(=C)C + F[CH]F; 95.6
C-C: [CH2]C(Cl)C(=C)C + [CH2]C(F)F; 91.9
C-H: [CH2]C(=C)C(Cl)CCC(F)F + [H] (hydrogen atom); 89.5
C-H: C=C(C)[C](Cl)CCC(F)F + [H] (hydrogen atom); 84.5
C-C: C=C(C)[CH]Cl + [CH2]CC(F)F; 75.7
C-Cl: C=C(C)[CH]CCC(F)F + [Cl] (chlorine atom); 72.4

## CCCNC(=O)CCl

N-H: CCC[N]C(=O)CCl + [H] (hydrogen atom); 109.7
C-H: [CH2]CCNC(=O)CCl + [H] (hydrogen atom); 101.5
C-N: [CH2]CC + [NH]C(=O)CCl; 99.6
C-H: C[CH]CNC(=O)CCl + [H] (hydrogen atom); 99.4
C-N: CCC[NH] + O=[C]CCl; 99.0
C-H: CC[CH]NC(=O)CCl + [H] (hydrogen atom); 93.5
C-H: CCCNC(=O)[CH]Cl + [H] (hydrogen atom); 93.4
C-C: [CH3] (methyl radical) + [CH2]CNC(=O)CCl; 90.5
C-C: CCCN[C]=O + [CH2]Cl; 85.8
C-C: [CH2]C (ethyl radical) + [CH2]NC(=O)CCl; 83.1
C-Cl: [CH2]C(=O)NCCC + [Cl] (chlorine atom); 80.6

## N#CC(CC=O)N=O

C-H: N#CC(C[C]=O)N=O + [H] (hydrogen atom); 91.0
C-C: [C]#N + O=CC[CH]N=O; 84.9
C-H: N#C[C](CC=O)N=O + [H] (hydrogen atom); 69.7
C-C: N#C[CH]N=O + [CH2]C=O; 52.7
C-N: N#C[CH]CC=O + [N]=O; 27.9

## C#CC1CCC(F)C(N)C1

C-H: [C]#CC1CCC(F)C(N)C1 + [H] (hydrogen atom); 133.1
C-C: [C]#C + NC1C[CH]CCC1F; 124.2
C-F: C#CC1CC[CH]C(N)C1 + [F] (fluorine atom); 116.3
N-H: C#CC1CCC(F)C([NH])C1 + [H] (hydrogen atom); 101.1
C-H: C#CC1[CH]C(N)C(F)CC1 + [H] (hydrogen atom); 100.8
C-H: C#CC1C[CH]C(F)C(N)C1 + [H] (hydrogen atom); 100.8
C-H: C#CC1[CH]CC(F)C(N)C1 + [H] (hydrogen atom); 100.3
C-H: C#CC1CC[C](F)C(N)C1 + [H] (hydrogen atom); 99.8
C-H: C#CC1CCC(F)[C](N)C1 + [H] (hydrogen atom); 91.3
C-N: C#CC1C[CH]C(F)CC1 + [NH2] (amino radical); 88.2
C-H: C#C[C]1CCC(F)C(N)C1 + [H] (hydrogen atom); 87.5